Computed reaction enthalpies from bond strengths (gas phase, 298.15 K, bond dissociation enthalpies in kJ/mol, ±2 kJ/mol)

C=CCOC(C=C)CO + chloromethane, CCl → C=CCOC(C=C)COC + hydrogen chloride, Cl; broken O-H in C=CCOC(C=C)CO 449, C-Cl in chloromethane, CCl 350; formed O-C in C=CCOC(C=C)COC 349, H-Cl in hydrogen chloride, Cl 431; ΔH 799 - 780 = 19 kJ/mol

C=CCOC(C=C)S(C)=O + chlorine, ClCl → hydrogen chloride, Cl + C=CC(OCC=CCl)S(C)=O; broken H-C in C=CCOC(C=C)S(C)=O 467, Cl-Cl in chlorine, ClCl 242; formed H-Cl in hydrogen chloride, Cl 431, C-Cl in C=CC(OCC=CCl)S(C)=O 398; ΔH 709 - 829 = -120 kJ/mol

C=CCOC(C=C)c1ccc(F)cc1 + hydrogen fluoride, F → C=CF + C=CC(OC)c1ccc(F)cc1; broken C-C in C=CCOC(C=C)c1ccc(F)cc1 410, F-H in hydrogen fluoride, F 570; formed C-F in C=CF 519, C-H in C=CC(OC)c1ccc(F)cc1 405; ΔH 980 - 924 = 56 kJ/mol